Computed conformers (isolated molecules, atoms numbered as in the SMILES, hydrogens last, ±0.1 kcal/mol)

**C#CCC#CC(F)(F)F**

conformer: shape; relative energy (kcal/mol)
1: differs in other angles; 0.00
2: differs in other angles; 0.01

**C#CCC#CCB(O)O**

conformer: shape | relative energy (kcal/mol)
1: C5-C6-B7-O8 180°; C6-B7-O8-H15 -180°; C6-B7-O9-H16 0° | 0.00
2: C5-C6-B7-O8 3°; C6-B7-O8-H15 0°; C6-B7-O9-H16 -180° | 0.72
3: C5-C6-B7-O8 1°; C6-B7-O8-H15 0°; C6-B7-O9-H16 -180° | 0.81
4: C5-C6-B7-O8 176°; C6-B7-O8-H15 0°; C6-B7-O9-H16 0° | 3.15
5: C5-C6-B7-O8 0°; C6-B7-O8-H15 0°; C6-B7-O9-H16 0° | 3.29

**C#CCC#CCC#CC**

conformer: shape; relative energy (kcal/mol)
1: differs in other angles; 0.00
2: differs in other angles; 0.01

**C#CCC#CCC(C)=O**

1: C5-C6-C7-C8 33°; 0.00
2: C5-C6-C7-C8 -37°; 0.01
3: C5-C6-C7-C8 -34°; 0.11
4: C5-C6-C7-C8 -38°; 0.30
5: C5-C6-C7-C8 39°; 0.47

**C#CCC#CCC=C**

1: C5-C6-C7-C8 0°; 0.00
2: C5-C6-C7-C8 0°; 0.30
3: C5-C6-C7-C8 123°; 0.84
4: C5-C6-C7-C8 -124°; 0.89
5: C5-C6-C7-C8 -123°; 0.89

**C#CCC#CCOC**

1: C5-C6-O7-C8 67°; 0.00
2: C5-C6-O7-C8 66°; 0.13
3: C5-C6-O7-C8 -67°; 0.18
4: C5-C6-O7-C8 -180°; 1.15